# Reaction enthalpies from bond strengths, calculated (isolated molecules, 298.15 K, bond dissociation enthalpies in kJ/mol, ±3 kJ/mol)

COC(=O)c1cccc(NCC(C)=O)c1 + methane, C → ethane, CC + CC(=O)CNc1cccc(C(=O)O)c1
Broken: C-O in COC(=O)c1cccc(NCC(C)=O)c1 364.7, C-H in methane, C 438.0
Formed: C-C in ethane, CC 376.5, O-H in CC(=O)CNc1cccc(C(=O)O)c1 456.7
ΔH = 802.7 - 833.2 = -30.5 kJ/mol